**Proton affinities, computed (gas phase, 298.15 K, machine-learned potential, ±3 kJ/mol)**

O=C(CO)C1CNCN1:

ion formed: atom | proton affinity (kJ/mol)
- O=C(CO)C1CNC[NH2+]1: N | 940
- O=C(CO)C1C[NH2+]CN1: N | 928

O=C(COC(F)(F)F)Nc1ccccn1:

- O=C(COC(F)(F)F)Nc1cccc[nH+]1: N | 943

O=C(COc1ocnc1[N+](=O)[O-])Nc1ccccc1:

- O=[N+]([O-])c1ncoc1OCC(=[OH+])Nc1ccccc1: O | 870
- O=C(COc1oc[nH+]c1[N+](=O)[O-])Nc1ccccc1: N | 854